Reaction energies (calculated, gas phase, 298.15 K, machine-learned potential, ±0.5 kcal/mol)

| reaction | heat of reaction (kcal/mol) |
| --- | --- |
| CC(=O)CC=CN + hydrogen chloride (Cl) → CC(=O)CC(Cl)CN | -9.9 |
| CC(=O)CC=CN + methylamine (CN) → CN=C(C)CC=CN + water (O) | -0.2 |
| ONC1CCCC1O → ONC1C=CCC1 + water (O) | 10.4 |
| ONC1CCCC1O → O=C1CCCC1NO + hydrogen ([H][H]) | 14.2 |
| CC(=O)CNC(N)=S + water (O) → CC(O)(O)CNC(N)=S | -6.8 |
| CC(=O)CNC(N)=S + methane (C) → acetone (CC(C)=O) + CNC(N)=S | 6.1 |